**Calculated conformers (gas phase, atoms numbered as in the SMILES, hydrogens last, ±0.1 kcal/mol)**

**Fc1ccc(-c2ccc(C(F)F)o2)cc1**

conformer,shape,relative energy (kcal/mol)
1,C4-C5-C6-C7 -174°; C8-C9-C10-F11 -13°,0.00
2,C4-C5-C6-C7 -180°; C8-C9-C10-F11 -59°,0.75

**C=C[C@@H](S)OC(=O)CCF**

conformer,shape,relative energy (kcal/mol)
1,C1-C2-C3-S4 117°; C2-C3-S4-H15 -170°; C2-C3-O5-C6 164°; C3-O5-C6-O7 0°; O5-C6-C8-C9 148°,0.00
2,C1-C2-C3-S4 -116°; C2-C3-S4-H15 -161°; C2-C3-O5-C6 164°; C3-O5-C6-O7 -2°; O5-C6-C8-C9 -116°,0.41
3,C1-C2-C3-S4 21°; C2-C3-S4-H15 -161°; C2-C3-O5-C6 161°; C3-O5-C6-O7 -2°; O5-C6-C8-C9 176°,0.51
4,C1-C2-C3-S4 -128°; C2-C3-S4-H15 45°; C2-C3-O5-C6 150°; C3-O5-C6-O7 -2°; O5-C6-C8-C9 29°,0.57
5,C1-C2-C3-S4 -121°; C2-C3-S4-H15 48°; C2-C3-O5-C6 92°; C3-O5-C6-O7 2°; O5-C6-C8-C9 130°,0.66

**Cc1cccc(C2CC2)c1Cl**

conformer,shape,relative energy (kcal/mol)
1,C5-C6-C7-C8 -28°,0.00
2,C5-C6-C7-C8 -142°,2.79

**CNCC(C)(C)[C@@H]1CCN[C@H]2CCCCC[C@@H]21**

conformer,shape,relative energy (kcal/mol)
1,C1-N2-C3-C4 -178°; N2-C3-C4-C5 61°; C3-C4-C7-C8 176°,0.00
2,C1-N2-C3-C4 -180°; N2-C3-C4-C5 60°; C3-C4-C7-C8 -37°; C4 on C7 axial; C12 on C11 equatorial; C16 on C17 equatorial,0.05
3,C1-N2-C3-C4 -175°; N2-C3-C4-C5 -65°; C3-C4-C7-C8 -77°,0.43
4,C1-N2-C3-C4 -173°; N2-C3-C4-C5 176°; C3-C4-C7-C8 57°,0.74
5,C1-N2-C3-C4 -180°; N2-C3-C4-C5 -67°; C3-C4-C7-C8 43°,0.94

**CNCC(C)(C)[C@@H]1CCN[C@H]2CCCCC[C@H]21**

conformer,shape,relative energy (kcal/mol)
1,C1-N2-C3-C4 176°; N2-C3-C4-C5 -67°; C3-C4-C7-C8 176°; C4 on C7 axial; C12 on C11 equatorial; C16 on C17 axial,0.00
2,C1-N2-C3-C4 174°; N2-C3-C4-C5 63°; C3-C4-C7-C8 -155°; C4 on C7 axial; C12 on C11 equatorial; C16 on C17 axial,1.11
3,C1-N2-C3-C4 176°; N2-C3-C4-C5 65°; C3-C4-C7-C8 -38°; C4 on C7 axial; C12 on C11 equatorial; C16 on C17 axial,1.51
4,C1-N2-C3-C4 108°; N2-C3-C4-C5 65°; C3-C4-C7-C8 -40°; C4 on C7 axial; C12 on C11 equatorial; C16 on C17 axial,2.32
5,C1-N2-C3-C4 -180°; N2-C3-C4-C5 173°; C3-C4-C7-C8 -164°; C4 on C7 equatorial; C12 on C11 axial; C16 on C17 equatorial,2.48

**CN(C)[C@@H]1C(=O)NC(=O)[C@H]1C(N)=O**

conformer,shape,relative energy (kcal/mol)
1,C1-N2-C4-C5 46°; C8-C10-C11-N12 -53°; C10-C11-N12-H23 19°; hydrogen bond N12-H···O9 2.14 Å,0.00
2,C1-N2-C4-C5 60°; C8-C10-C11-N12 -48°; C10-C11-N12-H23 174°; hydrogen bond N12-H···O9 2.08 Å,0.64
3,C1-N2-C4-C5 178°; C8-C10-C11-N12 -49°; C10-C11-N12-H23 174°; hydrogen bond N12-H···O9 2.08 Å,0.86